**Computed bond dissociation enthalpy by substituent (gas phase, 298.15 K, from a machine-learned potential, ±1.9 kJ/mol)**

{"substituent": "bromo", "molecule": "ClCCCCCBr", "product": "[CH2]CCCl + [CH2]CBr", "bond_dissociation_enthalpy_kj_per_mol": 365.5}
{"substituent": "mercapto", "molecule": "SCCCCCCl", "product": "[CH2]CS + [CH2]CCCl", "bond_dissociation_enthalpy_kj_per_mol": 370.1}
{"substituent": "methylsulfonyl", "molecule": "CS(=O)(=O)CCCCCCl", "product": "[CH2]CS(C)(=O)=O + [CH2]CCCl", "bond_dissociation_enthalpy_kj_per_mol": 370.3}
{"substituent": "tert-butyl", "molecule": "CC(C)(C)CCCCCCl", "product": "[CH2]CC(C)(C)C + [CH2]CCCl", "bond_dissociation_enthalpy_kj_per_mol": 370.9}
{"substituent": "H", "molecule": "CCCCCCl", "product": "[CH2]C + [CH2]CCCl", "bond_dissociation_enthalpy_kj_per_mol": 371.7}
{"substituent": "dimethylamino", "molecule": "CN(C)CCCCCCl", "product": "[CH2]CN(C)C + [CH2]CCCl", "bond_dissociation_enthalpy_kj_per_mol": 372.6}
{"substituent": "chloro", "molecule": "ClCCCCCCl", "product": "[CH2]CCl + [CH2]CCCl", "bond_dissociation_enthalpy_kj_per_mol": 372.6}
{"substituent": "isopropyl", "molecule": "CC(C)CCCCCCl", "product": "[CH2]CC(C)C + [CH2]CCCl", "bond_dissociation_enthalpy_kj_per_mol": 372.8}
{"substituent": "methyl", "molecule": "CCCCCCCl", "product": "[CH2]CC + [CH2]CCCl", "bond_dissociation_enthalpy_kj_per_mol": 373.3}
{"substituent": "benzyl", "molecule": "ClCCCCCCc1ccccc1", "product": "[CH2]CCCl + [CH2]CCc1ccccc1", "bond_dissociation_enthalpy_kj_per_mol": 373.5}
{"substituent": "cyclopropyl", "molecule": "ClCCCCCC1CC1", "product": "[CH2]CCCl + [CH2]CC1CC1", "bond_dissociation_enthalpy_kj_per_mol": 373.7}
{"substituent": "vinyl", "molecule": "C=CCCCCCCl", "product": "[CH2]CC=C + [CH2]CCCl", "bond_dissociation_enthalpy_kj_per_mol": 374.6}
{"substituent": "carboxy", "molecule": "O=C(O)CCCCCCl", "product": "[CH2]CC(=O)O + [CH2]CCCl", "bond_dissociation_enthalpy_kj_per_mol": 374.8}
{"substituent": "acetyl", "molecule": "CC(=O)CCCCCCl", "product": "[CH2]CC(C)=O + [CH2]CCCl", "bond_dissociation_enthalpy_kj_per_mol": 375.4}
{"substituent": "phenyl", "molecule": "ClCCCCCc1ccccc1", "product": "[CH2]CCCl + [CH2]Cc1ccccc1", "bond_dissociation_enthalpy_kj_per_mol": 376.0}
{"substituent": "methoxycarbonyl", "molecule": "COC(=O)CCCCCCl", "product": "[CH2]CC(=O)OC + [CH2]CCCl", "bond_dissociation_enthalpy_kj_per_mol": 376.2}
{"substituent": "methoxy", "molecule": "COCCCCCCl", "product": "[CH2]COC + [CH2]CCCl", "bond_dissociation_enthalpy_kj_per_mol": 378.0}
{"substituent": "fluoro", "molecule": "FCCCCCCl", "product": "[CH2]CF + [CH2]CCCl", "bond_dissociation_enthalpy_kj_per_mol": 378.3}
{"substituent": "acetoxy", "molecule": "CC(=O)OCCCCCCl", "product": "[CH2]COC(C)=O + [CH2]CCCl", "bond_dissociation_enthalpy_kj_per_mol": 379.8}
{"substituent": "nitro", "molecule": "O=[N+]([O-])CCCCCCl", "product": "[CH2]C[N+](=O)[O-] + [CH2]CCCl", "bond_dissociation_enthalpy_kj_per_mol": 380.6}

{"substituent": "methylsulfonyl", "molecule": "CS(=O)(=O)c1nc(Cl)cs1", "product": "CS(=O)(=O)c1nc(Cl)[c]s1 + [H]", "bond_dissociation_enthalpy_kj_per_mol": 498.2}
{"substituent": "benzyl", "molecule": "Clc1csc(Cc2ccccc2)n1", "product": "Clc1[c]sc(Cc2ccccc2)n1 + [H]", "bond_dissociation_enthalpy_kj_per_mol": 501.5}
{"substituent": "ethynyl", "molecule": "C#Cc1nc(Cl)cs1", "product": "C#Cc1nc(Cl)[c]s1 + [H]", "bond_dissociation_enthalpy_kj_per_mol": 501.6}
{"substituent": "formyl", "molecule": "O=Cc1nc(Cl)cs1", "product": "O=Cc1nc(Cl)[c]s1 + [H]", "bond_dissociation_enthalpy_kj_per_mol": 501.6}
{"substituent": "acetyl", "molecule": "CC(=O)c1nc(Cl)cs1", "product": "CC(=O)c1nc(Cl)[c]s1 + [H]", "bond_dissociation_enthalpy_kj_per_mol": 501.6}
{"substituent": "vinyl", "molecule": "C=Cc1nc(Cl)cs1", "product": "C=Cc1nc(Cl)[c]s1 + [H]", "bond_dissociation_enthalpy_kj_per_mol": 501.7}
{"substituent": "bromo", "molecule": "Clc1csc(Br)n1", "product": "Clc1[c]sc(Br)n1 + [H]", "bond_dissociation_enthalpy_kj_per_mol": 501.8}
{"substituent": "methyl", "molecule": "Cc1nc(Cl)cs1", "product": "Cc1nc(Cl)[c]s1 + [H]", "bond_dissociation_enthalpy_kj_per_mol": 501.8}
{"substituent": "acetoxy", "molecule": "CC(=O)Oc1nc(Cl)cs1", "product": "CC(=O)Oc1nc(Cl)[c]s1 + [H]", "bond_dissociation_enthalpy_kj_per_mol": 501.8}
{"substituent": "methoxycarbonyl", "molecule": "COC(=O)c1nc(Cl)cs1", "product": "COC(=O)c1nc(Cl)[c]s1 + [H]", "bond_dissociation_enthalpy_kj_per_mol": 502.0}
{"substituent": "ethyl", "molecule": "CCc1nc(Cl)cs1", "product": "CCc1nc(Cl)[c]s1 + [H]", "bond_dissociation_enthalpy_kj_per_mol": 502.0}
{"substituent": "chloro", "molecule": "Clc1csc(Cl)n1", "product": "Clc1[c]sc(Cl)n1 + [H]", "bond_dissociation_enthalpy_kj_per_mol": 502.1}
{"substituent": "phenyl", "molecule": "Clc1csc(-c2ccccc2)n1", "product": "Clc1[c]sc(-c2ccccc2)n1 + [H]", "bond_dissociation_enthalpy_kj_per_mol": 502.3}
{"substituent": "methylthio", "molecule": "CSc1nc(Cl)cs1", "product": "CSc1nc(Cl)[c]s1 + [H]", "bond_dissociation_enthalpy_kj_per_mol": 502.6}
{"substituent": "cyclopropyl", "molecule": "Clc1csc(C2CC2)n1", "product": "Clc1[c]sc(C2CC2)n1 + [H]", "bond_dissociation_enthalpy_kj_per_mol": 502.6}
{"substituent": "carbamoyl", "molecule": "NC(=O)c1nc(Cl)cs1", "product": "NC(=O)c1nc(Cl)[c]s1 + [H]", "bond_dissociation_enthalpy_kj_per_mol": 502.8}
{"substituent": "methoxy", "molecule": "COc1nc(Cl)cs1", "product": "COc1nc(Cl)[c]s1 + [H]", "bond_dissociation_enthalpy_kj_per_mol": 503.0}
{"substituent": "fluoro", "molecule": "Fc1nc(Cl)cs1", "product": "Fc1nc(Cl)[c]s1 + [H]", "bond_dissociation_enthalpy_kj_per_mol": 503.5}
{"substituent": "carboxy", "molecule": "O=C(O)c1nc(Cl)cs1", "product": "O=C(O)c1nc(Cl)[c]s1 + [H]", "bond_dissociation_enthalpy_kj_per_mol": 503.7}
{"substituent": "hydroxy", "molecule": "Oc1nc(Cl)cs1", "product": "Oc1nc(Cl)[c]s1 + [H]", "bond_dissociation_enthalpy_kj_per_mol": 503.8}

{"substituent": "isopropyl", "molecule": "CC(C)N1CCN(C)CC1", "product": "CC(C)N1[CH]CN(C)CC1 + [H]", "bond_dissociation_enthalpy_kj_per_mol": 385.1}
{"substituent": "vinyl", "molecule": "C=CN1CCN(C)CC1", "product": "C=CN1[CH]CN(C)CC1 + [H]", "bond_dissociation_enthalpy_kj_per_mol": 386.1}
{"substituent": "mercapto", "molecule": "CN1CCN(S)CC1", "product": "CN1C[CH]N(S)CC1 + [H]", "bond_dissociation_enthalpy_kj_per_mol": 388.0}
{"substituent": "H", "molecule": "CN1CCNCC1", "product": "CN1C[CH]NCC1 + [H]", "bond_dissociation_enthalpy_kj_per_mol": 389.1}
{"substituent": "ethyl", "molecule": "CCN1CCN(C)CC1", "product": "CCN1[CH]CN(C)CC1 + [H]", "bond_dissociation_enthalpy_kj_per_mol": 389.7}
{"substituent": "dimethylamino", "molecule": "CN1CCN(N(C)C)CC1", "product": "CN1C[CH]N(N(C)C)CC1 + [H]", "bond_dissociation_enthalpy_kj_per_mol": 389.9}
{"substituent": "methyl", "molecule": "CN1CCN(C)CC1", "product": "CN1[CH]CN(C)CC1 + [H]", "bond_dissociation_enthalpy_kj_per_mol": 390.0}
{"substituent": "cyclopropyl", "molecule": "CN1CCN(C2CC2)CC1", "product": "CN1C[CH]N(C2CC2)CC1 + [H]", "bond_dissociation_enthalpy_kj_per_mol": 391.9}
{"substituent": "benzyl", "molecule": "CN1CCN(Cc2ccccc2)CC1", "product": "CN1C[CH]N(Cc2ccccc2)CC1 + [H]", "bond_dissociation_enthalpy_kj_per_mol": 392.4}
{"substituent": "amino", "molecule": "CN1CCN(N)CC1", "product": "CN1C[CH]N(N)CC1 + [H]", "bond_dissociation_enthalpy_kj_per_mol": 393.1}
{"substituent": "nitro", "molecule": "CN1CCN([N+](=O)[O-])CC1", "product": "CN1C[CH]N([N+](=O)[O-])CC1 + [H]", "bond_dissociation_enthalpy_kj_per_mol": 394.0}
{"substituent": "methoxycarbonyl", "molecule": "COC(=O)N1CCN(C)CC1", "product": "COC(=O)N1[CH]CN(C)CC1 + [H]", "bond_dissociation_enthalpy_kj_per_mol": 394.6}
{"substituent": "acetyl", "molecule": "CC(=O)N1CCN(C)CC1", "product": "CC(=O)N1[CH]CN(C)CC1 + [H]", "bond_dissociation_enthalpy_kj_per_mol": 394.7}
{"substituent": "formyl", "molecule": "CN1CCN(C=O)CC1", "product": "CN1C[CH]N(C=O)CC1 + [H]", "bond_dissociation_enthalpy_kj_per_mol": 395.0}
{"substituent": "carboxy", "molecule": "CN1CCN(C(=O)O)CC1", "product": "CN1C[CH]N(C(=O)O)CC1 + [H]", "bond_dissociation_enthalpy_kj_per_mol": 397.5}
{"substituent": "acetoxy", "molecule": "CC(=O)ON1CCN(C)CC1", "product": "CC(=O)ON1[CH]CN(C)CC1 + [H]", "bond_dissociation_enthalpy_kj_per_mol": 400.4}
{"substituent": "methoxy", "molecule": "CON1CCN(C)CC1", "product": "CON1[CH]CN(C)CC1 + [H]", "bond_dissociation_enthalpy_kj_per_mol": 402.9}
{"substituent": "trifluoromethyl", "molecule": "CN1CCN(C(F)(F)F)CC1", "product": "CN1C[CH]N(C(F)(F)F)CC1 + [H]", "bond_dissociation_enthalpy_kj_per_mol": 403.3}
{"substituent": "hydroxy", "molecule": "CN1CCN(O)CC1", "product": "CN1C[CH]N(O)CC1 + [H]", "bond_dissociation_enthalpy_kj_per_mol": 403.5}
{"substituent": "fluoro", "molecule": "CN1CCN(F)CC1", "product": "CN1C[CH]N(F)CC1 + [H]", "bond_dissociation_enthalpy_kj_per_mol": 404.2}